Enthalpies of isomers (calculated, gas phase, 298.15 K)

C20H27N3O (±1.4 kJ/mol)

isomer: enthalpy above the lowest of these (kJ/mol)
CC[C@@H]1CC[C@H]2OCNC[C@@]2(Cc2cccc3nccnc23)CC1: 0.0
CC[C@@H]1CC[C@@H]2OCNC[C@@]2(Cc2cccc3nccnc23)CC1: 0.7
CC[C@@H]1CC[C@H]2OCNC[C@]2(Cc2cccc3nccnc23)CC1: 3.3
CC[C@@H]1CC[C@@H]2OCNC[C@]2(Cc2cccc3nccnc23)CC1: 23.4

C9H12N2 (±2 kJ/mol)

N#CC[C@H]1CC[C@@H](C#N)CC1: 0.0
Nc1ccc([C@@H]2CCN2)cc1: 83.3
NC[C@@H]1C[C@H]1c1ccncc1: 96.8
CN(C)[C@H]1C=C[C@@H](C#N)C=C1: 167.0

C4H7NO2S (±1.5 kJ/mol)

O=CCNC(=O)CS: 0.0
CC(=O)N[C@@]1(O)CS1: 14.2
N#CCCC(O)(O)S: 14.3
O=C1N[C@@H](CO)[C@@H]1S: 56.4
CC(=O)N[C@@H]1O[C@@H]1S: 76.8
CC(=O)/N=C\[S@@](C)=O: 131.7
CC#CCS(N)(=O)=O: 166.5
CSC/C(C=O)=N\O: 191.3

C9H11NO (±0.9 kJ/mol)

Nc1cccc(/C=C/CO)c1: 0.0
Nc1cccc(/C=C\CO)c1: 9.1

C14H13N (±1 kJ/mol)

C=CC/C=C/C(=C)c1ccc(C#N)cc1: 0.0
C=CC/C=C\C(=C)c1ccc(C#N)cc1: 7.3

C16H20 (±1.1 kJ/mol)

C1=C[C@@H](c2ccccc2)[C@H](C2CCC2)CC1: 0.0
C1=C[C@@H](c2ccccc2)[C@@H](C2CCC2)CC1: 2.8